# Proton affinities (computed, isolated molecules, 298.15 K, ±0.6 kcal/mol)

## Nc1cc2cccc(C=O)c2[nH]1

| ion formed | atom | proton affinity (kcal/mol) |
| --- | --- | --- |
| Nc1cc2cccc(C=[OH+])c2[nH]1 | O | 210.0 |
| [NH3+]c1cc2cccc(C=O)c2[nH]1 | N | 204.0 |

## COC(=O)c1ccc(C2CC2)cc1[N+](=O)[O-]

| ion formed | atom | proton affinity (kcal/mol) |
| --- | --- | --- |
| COC(=[OH+])c1ccc(C2CC2)cc1[N+](=O)[O-] | O | 209.6 |